Bonds broken and formed, computed (isolated molecules, 298.15 K, bond dissociation enthalpies in kJ/mol, machine-learned potential, ±2 kJ/mol):

C#Cc1ncno1 + CCl -> Cc1ncno1 + C#CCl; broken C-C in C#Cc1ncno1 597.6, C-Cl in CCl 349.7; formed C-C in Cc1ncno1 481.1, C-Cl in C#CCl 458.6; ΔH 947.3 - 939.7 = 7.6 kJ/mol

C#Cc1nncs1 + CCl -> C#Cc1nnc(C)s1 + Cl; broken C-H in C#Cc1nncs1 475.3, C-Cl in CCl 349.7; formed C-C in C#Cc1nnc(C)s1 448.7, H-Cl in Cl 431.1; ΔH 825.0 - 879.8 = -54.8 kJ/mol

C#Cc1nnsc1NN + S -> C#CS + NNc1cnns1; broken C-C in C#Cc1nnsc1NN 603.4, S-H in S 380.5; formed C-S in C#CS 449.8, C-H in NNc1cnns1 486.8; ΔH 983.9 - 936.6 = 47.3 kJ/mol

C#Cc1nnsn1 + Cl -> ClC#Cc1nnsn1 + [H][H]; broken C-H in C#Cc1nnsn1 563.1, Cl-H in Cl 431.1; formed C-Cl in ClC#Cc1nnsn1 465.7, H-H in [H][H] 435.4; ΔH 994.2 - 901.1 = 93.1 kJ/mol